## Geometry of CC(=O)C[C@H](N)CNC(C)=O, C7H14N2O2, computed (gas phase, Å, at the energy minimum)

Rotational constants (GHz): 1.275, 0.911, 0.643

25
CC(=O)C[C@H](N)CNC(C)=O C7H14N2O2
H 3.3207 -1.1096 -0.6209
C -1.9952 -0.2096 0.7187
C -0.6613 1.3609 -0.7532
H -2.9101 -1.6572 1.9896
C 1.7002 -0.5200 0.7100
H -2.5659 -2.2425 0.3359
H -2.0328 -0.1711 -1.3895
O 0.9429 -0.8201 1.6215
C 2.8621 -1.4007 0.3214
H 0.8809 2.5757 0.1182
H 2.5184 -2.4294 0.2607
H -1.2423 -2.0214 1.4828
O -2.3818 0.7379 1.3681
H 3.6108 -1.3449 1.1093
N 1.5801 0.6317 0.0046
H 2.0946 0.7172 -0.8531
H -0.5329 -0.7988 -0.7431
N -0.1388 1.5172 -2.1157
H 0.0639 2.4927 -2.2972
H -1.4257 2.1006 -0.5009
C 0.4934 1.5613 0.2250
H 0.1448 1.4341 1.2465
H -0.8371 1.2415 -2.7940
C -2.2079 -1.6282 1.1623
C -1.2812 -0.0171 -0.6069